Distorted molecules: calculated positions (Å), displacements from the relaxed shape (Å), forces (kcal/mol/Å, ±0.2) and work on the way back, half of force times distance (kcal/mol); atoms in the order of the SMILES, hydrogens last

CS(=O)(=O)[C@H]1C=CCC[C@@H]1[N+](=O)[O-]:

atom x y z dx dy dz Fx Fy Fz work
C1 1.412 -2.232 -1.634 -0.102 0.007 0.031 233.8 -94.8 -273.9 16.5
S2 0.638 -1.958 -0.442 0.149 -0.025 -0.181 -320.8 57.8 396.4 60.5
O3 1.158 -2.442 0.860 0.093 0.164 -0.008 10.8 -17.4 -56.7 0.7
O4 -0.855 -2.255 -0.616 0.015 -0.055 0.018 90.8 5.3 -16.4 -0.4
C5 0.665 -0.187 0.001 -0.037 -0.025 -0.032 87.6 -29.1 50.3 2.1
C6 0.263 0.582 -1.097 -0.050 -0.093 0.048 36.1 35.7 -70.4 4.3
C7 -0.779 1.377 -1.056 -0.033 -0.109 0.088 -43.0 78.8 -124.5 9.1
C8 -1.816 1.610 -0.040 -0.133 -0.019 -0.055 212.1 22.1 108.3 17.3
C9 -1.580 0.511 1.051 -0.041 0.025 0.039 -2.5 -20.1 -101.7 2.2
C10 -0.199 0.244 1.396 -0.122 0.064 0.100 83.1 -11.2 -71.6 9.0
N11 0.503 1.448 1.979 -0.053 0.064 0.001 2.5 -63.9 -50.4 2.1
O12 1.513 1.794 1.501 -0.083 -0.048 -0.032 88.0 32.0 -62.9 3.4
O13 0.120 1.866 2.984 0.158 0.055 0.030 -77.9 41.4 115.1 3.3
H14 2.496 -1.984 -1.476 -0.033 -0.066 -0.026 -19.6 0.1 -0.7 -0.3
H15 1.096 -1.714 -2.508 -0.005 0.018 0.024 -12.1 10.1 -13.7 0.0
H16 1.472 -3.329 -1.906 -0.010 -0.012 -0.098 -11.7 24.2 12.7 0.7
H17 1.928 -0.223 0.173 0.159 -0.156 -0.063 -80.0 22.2 -0.6 8.1
H18 0.940 0.601 -2.032 -0.025 -0.044 -0.024 -29.0 -0.6 35.8 0.1
H19 -0.969 2.063 -2.135 -0.039 -0.039 -0.120 13.2 -46.4 72.7 3.7
H20 -2.689 1.680 -0.406 0.021 0.011 -0.060 -148.7 5.0 -55.6 -0.1
H21 -1.502 2.685 0.432 -0.004 0.095 -0.073 -23.5 -51.2 -20.2 1.6
H22 -1.939 -0.435 0.646 0.029 -0.011 0.050 -7.9 -1.2 1.5 0.1
H23 -2.121 0.795 1.809 -0.074 0.083 -0.137 -65.0 23.4 104.5 3.8
H24 0.109 -0.512 2.069 0.087 0.101 0.032 -16.6 -22.0 22.1 1.5

Sum of the work: 149.1 kcal/mol. Energy above the relaxed shape: 141.1 kcal/mol

C=CC[C@H](C)OO:

atom x y z dx dy dz Fx Fy Fz work
C1 -2.212 0.347 1.351 -0.036 -0.038 0.024 63.5 22.0 -85.4 2.6
C2 -0.868 0.612 1.314 -0.003 -0.012 0.026 -62.0 -11.8 -22.2 0.1
C3 -0.186 0.811 0.028 -0.095 -0.015 0.003 149.6 55.3 76.0 7.4
C4 1.075 -0.224 -0.134 0.001 -0.072 -0.030 -49.0 72.8 36.2 3.2
C5 1.641 -0.129 -1.456 -0.058 -0.003 0.026 43.9 -23.2 -65.3 2.1
O6 0.671 -1.455 0.282 -0.027 0.020 0.003 -0.8 -50.4 10.9 0.5
O7 -0.415 -1.943 -0.565 -0.023 -0.053 0.016 -7.0 12.6 12.1 0.2
H8 -2.770 0.360 0.372 -0.008 0.016 -0.044 11.6 -2.8 29.8 0.7
H9 -2.707 0.295 2.225 -0.008 0.053 -0.036 -39.8 -10.3 62.1 1.2
H10 -0.290 0.648 2.204 0.015 -0.014 -0.013 8.4 1.6 15.1 0.0
H11 -0.687 0.677 -0.808 0.065 -0.048 0.028 -69.8 -6.9 -83.7 3.3
H12 0.354 1.942 0.006 0.030 0.104 0.011 -35.2 -65.4 -0.9 3.9
H13 1.822 0.060 0.598 -0.003 -0.016 -0.059 2.9 -2.0 8.6 0.2
H14 2.044 0.853 -1.700 0.000 -0.028 0.020 -8.7 5.2 5.5 0.0
H15 2.559 -0.782 -1.534 0.012 0.024 -0.006 -24.4 7.0 -0.1 0.1
H16 0.931 -0.419 -2.256 -0.036 0.008 -0.028 9.3 2.3 11.2 0.3
H17 -1.158 -1.677 0.017 -0.021 0.051 0.004 7.5 -6.0 -9.9 0.3

Sum of the work: 26.1 kcal/mol. Energy above the relaxed shape: 27.0 kcal/mol

FC(F)(F)O[C@H]1[C@H]2C=CC=C[C@H]21:

atom x y z dx dy dz Fx Fy Fz work
F1 -1.686 -1.158 1.783 -0.023 0.007 0.046 -2.8 2.7 -23.0 0.5
C2 -1.310 -1.977 0.783 -0.016 -0.013 0.050 26.0 46.7 -44.0 1.6
F3 -2.334 -2.345 0.045 0.040 -0.019 -0.023 -9.8 0.1 11.2 0.3
F4 -0.778 -2.987 1.372 -0.017 0.071 0.077 14.7 -45.8 17.8 1.1
O5 -0.394 -1.426 -0.152 0.056 -0.050 -0.025 -20.7 2.4 55.1 1.3
C6 0.761 -0.872 0.489 0.025 0.019 0.033 -9.9 -32.3 -8.7 0.6
C7 1.500 0.024 -0.390 -0.028 -0.038 -0.019 82.2 5.3 19.2 1.4
C8 0.918 0.497 -1.598 -0.064 -0.071 0.039 13.9 7.8 -83.1 2.3
C9 -0.204 1.244 -1.683 -0.045 -0.035 0.008 38.3 -13.8 -88.0 1.0
C10 -0.780 1.674 -0.526 0.051 -0.043 -0.042 -140.8 86.6 -39.2 4.6
C11 -0.348 1.363 0.623 -0.010 -0.069 -0.112 11.5 31.4 190.8 11.8
C12 0.817 0.571 0.884 0.012 0.039 -0.040 19.6 -29.4 29.2 1.0
H13 1.321 -1.602 1.069 0.043 0.034 0.050 -3.7 5.2 -1.9 0.0
H14 2.663 -0.034 -0.371 0.066 0.048 -0.043 -52.0 -2.8 -2.4 1.7
H15 1.501 0.312 -2.556 -0.044 -0.054 -0.018 -17.9 4.1 31.1 0.0
H16 -0.534 1.645 -2.684 0.004 0.033 -0.038 8.2 -15.6 30.1 0.8
H17 -1.724 2.375 -0.590 -0.032 0.011 -0.015 45.5 -33.5 2.1 0.9
H18 -0.773 1.847 1.666 0.001 -0.029 0.047 17.4 -25.1 -68.9 1.2
H19 1.431 0.699 1.819 0.026 0.012 0.009 -19.6 5.8 -27.4 0.3

Sum of the work: 32.7 kcal/mol. Energy above the relaxed shape: 33.6 kcal/mol

N#CC/C=C/OP(=O)(O)O:

atom x y z dx dy dz Fx Fy Fz work
N1 4.014 1.042 -0.462 0.173 -0.047 0.020 -136.7 3.0 -79.6 12.7
C2 2.936 1.006 -1.067 0.059 0.175 -0.003 84.3 -26.2 74.3 -0.1
C3 1.576 0.592 -1.711 -0.065 0.084 0.065 46.7 -30.3 -25.1 3.6
C4 0.332 0.329 -0.820 -0.116 -0.037 0.052 233.5 66.4 70.3 12.9
C5 0.495 0.504 0.493 -0.023 -0.023 0.050 53.0 5.7 -35.4 1.6
O6 -0.481 0.349 1.317 0.073 -0.078 0.003 -101.3 -28.6 57.2 2.5
P7 -1.823 -0.588 1.031 -0.048 -0.042 -0.043 37.5 82.7 -87.6 0.8
O8 -2.478 -0.448 -0.285 0.013 -0.022 -0.096 2.2 8.0 36.2 1.8
O9 -2.505 -0.251 2.328 0.123 0.018 -0.037 -75.7 30.4 43.4 5.2
O10 -1.247 -1.933 1.251 -0.124 0.018 -0.106 112.0 85.8 127.4 12.9
H11 1.836 -0.419 -2.241 0.034 -0.003 0.093 -6.6 39.0 20.1 -0.8
H12 1.509 1.303 -2.567 0.049 0.012 -0.054 -17.5 -8.3 17.4 0.9
H13 -0.464 0.198 -1.279 0.032 0.066 0.066 -166.9 -32.7 -87.6 6.6
H14 1.415 0.779 1.070 -0.008 -0.005 0.098 -14.4 -5.7 -29.5 1.4
H15 -3.341 0.254 2.191 0.035 -0.050 0.016 22.6 -12.6 8.0 -0.8
H16 -1.523 -2.613 0.845 0.046 0.038 -0.029 -72.9 -176.6 -109.7 3.4

Sum of the work: 64.8 kcal/mol. Energy above the relaxed shape: 61.5 kcal/mol